**Conformers, calculated (isolated molecules, atoms numbered as in the SMILES, hydrogens last, ±0.1 kcal/mol)**

C#C[C@]12CO[C@@H](C(=O)Nc3nnn[nH]3)[C@@H]1CCN2:

conformer,shape,relative energy (kcal/mol)
1,O5-C6-C7-O8 -177°; C6-C7-N9-C10 180°; C7-N9-C10-N11 180°; hydrogen bond N14-H···O8 2.13 Å,0.00
2,O5-C6-C7-O8 -176°; C6-C7-N9-C10 179°; C7-N9-C10-N11 -180°; hydrogen bond N14-H···O8 2.13 Å,2.96

O=C(Nc1ccc2conc2c1)c1cc[nH]c1:

conformer,shape,relative energy (kcal/mol)
1,O1-C2-N3-C4 0°; C2-N3-C4-C5 1°; O1-C2-C13-C14 180°,0.00
2,O1-C2-N3-C4 0°; C2-N3-C4-C5 -180°; O1-C2-C13-C14 -1°,0.93
3,O1-C2-N3-C4 -158°; C2-N3-C4-C5 38°; O1-C2-C13-C14 -155°,3.58
4,O1-C2-N3-C4 -150°; C2-N3-C4-C5 -161°; O1-C2-C13-C14 -153°,3.65
5,O1-C2-N3-C4 149°; C2-N3-C4-C5 164°; O1-C2-C13-C14 -23°,4.26

CN(C)CN(C)c1nonc1N(N)C=O:

conformer,shape,relative energy (kcal/mol)
1,C1-N2-C4-N5 -175°; N2-C4-N5-C6 -101°; C4-N5-C7-N8 -151°; N10-C11-N12-N13 -119°; C11-N12-N13-H27 -155°; hydrogen bond N13-H···O15 2.19 Å,0.00
2,C1-N2-C4-N5 -175°; N2-C4-N5-C6 -114°; C4-N5-C7-N8 138°; N10-C11-N12-N13 115°; C11-N12-N13-H27 -147°; hydrogen bond N13-H···N2 2.07 Å,0.95
3,C1-N2-C4-N5 68°; N2-C4-N5-C6 64°; C4-N5-C7-N8 -123°; N10-C11-N12-N13 45°; C11-N12-N13-H27 168°; hydrogen bond N13-H···O15 2.21 Å,2.95
4,C1-N2-C4-N5 -70°; N2-C4-N5-C6 -64°; C4-N5-C7-N8 12°; N10-C11-N12-N13 28°; C11-N12-N13-H27 180°; hydrogen bond N13-H···O15 2.17 Å,3.29
5,C1-N2-C4-N5 -167°; N2-C4-N5-C6 64°; C4-N5-C7-N8 -15°; N10-C11-N12-N13 -8°; C11-N12-N13-H27 161°; hydrogen bond N13-H···O15 2.13 Å,4.50

N#C/C=C/[C@H]1C[C@H]1N:

conformer,shape,relative energy (kcal/mol)
1,C3-C4-C5-C6 143°; C6-C7-N8-H15 -82°,0.00
2,C3-C4-C5-C6 -26°; C6-C7-N8-H15 -85°,1.92
3,C3-C4-C5-C6 11°; C6-C7-N8-H15 47°,3.79
4,C3-C4-C5-C6 -120°; C6-C7-N8-H15 -83°,4.61